Conformers (calculated, isolated molecules, atoms numbered as in the SMILES, hydrogens last, machine-learned potential, ±0.4 kJ/mol)

O=Cc1cscc1F

conformer: shape; relative energy (kJ/mol)
1: O1-C2-C3-C4 0°; 0.0
2: O1-C2-C3-C4 -180°; 5.5

O=Cc1cscc1O

conformer: shape | relative energy (kJ/mol)
1: O1-C2-C3-C4 180°; C6-C7-O8-H12 -180°; hydrogen bond O8-H···O1 1.89 Å | 0.0
2: O1-C2-C3-C4 0°; C6-C7-O8-H12 -1° | 26.6
3: O1-C2-C3-C4 0°; C6-C7-O8-H12 180° | 33.5

O=[N+]([O-])c1cscc1C1CC1

1: O1-N2-C4-C5 9°; C7-C8-C9-C10 -23° | 0.0
2: O1-N2-C4-C5 -163°; C7-C8-C9-C10 -148° | 13.5

O=[N+]([O-])c1cscc1CO

1: O1-N2-C4-C5 -173°; C7-C8-C9-O10 110°; C8-C9-O10-H15 73°; hydrogen bond O10-H···O1 2.09 Å | 0.0
2: O1-N2-C4-C5 1°; C7-C8-C9-O10 0°; C8-C9-O10-H15 178° | 3.2
3: O1-N2-C4-C5 176°; C7-C8-C9-O10 4°; C8-C9-O10-H15 79° | 5.4
4: O1-N2-C4-C5 17°; C7-C8-C9-O10 -111°; C8-C9-O10-H15 61° | 14.1

O=[N+]([O-])c1cscc1Cc1ccccc1

1: O1-N2-C4-C5 0°; C7-C8-C9-C10 0°; C8-C9-C10-C11 92° | 0.0
2: O1-N2-C4-C5 168°; C7-C8-C9-C10 108°; C8-C9-C10-C11 129° | 2.7
3: O1-N2-C4-C5 -170°; C7-C8-C9-C10 -104°; C8-C9-C10-C11 -122° | 2.9

O=[N+]([O-])c1cscc1O

1: O1-N2-C4-C5 0°; C7-C8-O9-H12 180°; hydrogen bond O9-H···O3 1.85 Å | 0.0
2: O1-N2-C4-C5 -177°; C7-C8-O9-H12 0° | 33.1